Bond strengths (computed, gas phase, 298.15 K, ±0.5 kcal/mol):

**NCC(=O)NCCCl**

bond: radicals formed, bond dissociation enthalpy (kcal/mol)
- C-N: amino radical ([NH2]) + [CH2]C(=O)NCCCl, 84.2
- C-C: [CH2]N + O=[C]NCCCl, 83.4
- C-N: NC[C]=O + [NH]CCCl, 98.7
- C-N: [NH]C(=O)CN + [CH2]CCl, 98.2
- C-C: [CH2]NC(=O)CN + [CH2]Cl, 82.8
- C-Cl: [CH2]CNC(=O)CN + chlorine atom ([Cl]), 86.4
- N-H: [NH]CC(=O)NCCCl + hydrogen atom ([H]), 100.0
- C-H: N[CH]C(=O)NCCCl + hydrogen atom ([H]), 84.1
- N-H: NCC(=O)[N]CCCl + hydrogen atom ([H]), 110.5
- C-H: NCC(=O)N[CH]CCl + hydrogen atom ([H]), 91.9
- C-H: NCC(=O)NC[CH]Cl + hydrogen atom ([H]), 99.2

**NCC(=O)NCCl**

- C-N: amino radical ([NH2]) + [CH2]C(=O)NCCl, 86.1
- C-C: [CH2]N + O=[C]NCCl, 84.2
- C-N: NC[C]=O + [NH]CCl, 97.4
- C-N: [NH]C(=O)CN + [CH2]Cl, 96.6
- C-Cl: [CH2]NC(=O)CN + chlorine atom ([Cl]), 78.0
- N-H: [NH]CC(=O)NCCl + hydrogen atom ([H]), 100.1
- C-H: N[CH]C(=O)NCCl + hydrogen atom ([H]), 83.4
- N-H: NCC(=O)[N]CCl + hydrogen atom ([H]), 112.1
- C-H: NCC(=O)N[CH]Cl + hydrogen atom ([H]), 94.6

**NCC(=O)NCOC(F)(F)F**

- C-N: amino radical ([NH2]) + [CH2]C(=O)NCOC(F)(F)F, 84.5
- C-C: [CH2]N + O=[C]NCOC(F)(F)F, 84.3
- C-N: NC[C]=O + [NH]COC(F)(F)F, 98.2
- C-N: [NH]C(=O)CN + [CH2]OC(F)(F)F, 100.4
- C-O: [CH2]NC(=O)CN + [O]C(F)(F)F, 93.8
- C-O: NCC(=O)NC[O] + F[C](F)F, 103.9
- C-F: NCC(=O)NCO[C](F)F + fluorine atom ([F]), 128.4
- N-H: [NH]CC(=O)NCOC(F)(F)F + hydrogen atom ([H]), 100.3
- C-H: N[CH]C(=O)NCOC(F)(F)F + hydrogen atom ([H]), 86.9
- N-H: NCC(=O)[N]COC(F)(F)F + hydrogen atom ([H]), 112.6
- C-H: NCC(=O)N[CH]OC(F)(F)F + hydrogen atom ([H]), 97.4

**NCC(=O)NCOc1ccccc1**

- C-N: amino radical ([NH2]) + [CH2]C(=O)NCOc1ccccc1, 84.8
- C-C: [CH2]N + O=[C]NCOc1ccccc1, 83.9
- C-N: NC[C]=O + [NH]COc1ccccc1, 98.4
- C-N: [NH]C(=O)CN + [CH2]Oc1ccccc1, 98.9
- C-O: [CH2]NC(=O)CN + phenoxy radical ([O]c1ccccc1), 63.3
- C-O: NCC(=O)NC[O] + phenyl radical ([c]1ccccc1), 102.1
- N-H: [NH]CC(=O)NCOc1ccccc1 + hydrogen atom ([H]), 100.1
- C-H: N[CH]C(=O)NCOc1ccccc1 + hydrogen atom ([H]), 83.0
- N-H: NCC(=O)[N]COc1ccccc1 + hydrogen atom ([H]), 111.1
- C-H: NCC(=O)N[CH]Oc1ccccc1 + hydrogen atom ([H]), 95.5
- C-H: NCC(=O)NCOc1[c]cccc1 + hydrogen atom ([H]), 113.2
- C-H: NCC(=O)NCOc1c[c]ccc1 + hydrogen atom ([H]), 112.5
- C-H: NCC(=O)NCOc1cc[c]cc1 + hydrogen atom ([H]), 113.5

**NCC(=O)NCc1ccc(Cl)cc1**

- C-N: amino radical ([NH2]) + [CH2]C(=O)NCc1ccc(Cl)cc1, 84.4
- C-C: [CH2]N + O=[C]NCc1ccc(Cl)cc1, 83.2
- C-N: NC[C]=O + [NH]Cc1ccc(Cl)cc1, 98.2
- C-N: [NH]C(=O)CN + [CH2]c1ccc(Cl)cc1, 85.1
- C-C: [CH2]NC(=O)CN + Clc1cc[c]cc1, 96.6
- C-Cl: NCC(=O)NCc1cc[c]cc1 + chlorine atom ([Cl]), 97.1
- N-H: [NH]CC(=O)NCc1ccc(Cl)cc1 + hydrogen atom ([H]), 99.8
- C-H: N[CH]C(=O)NCc1ccc(Cl)cc1 + hydrogen atom ([H]), 87.3
- N-H: NCC(=O)[N]Cc1ccc(Cl)cc1 + hydrogen atom ([H]), 109.7
- C-H: NCC(=O)N[CH]c1ccc(Cl)cc1 + hydrogen atom ([H]), 81.6
- C-H: NCC(=O)NCc1[c]cc(Cl)cc1 + hydrogen atom ([H]), 112.6
- C-H: NCC(=O)NCc1c[c]c(Cl)cc1 + hydrogen atom ([H]), 114.3

**NCC(=O)NCc1ccco1**

- C-N: amino radical ([NH2]) + [CH2]C(=O)NCc1ccco1, 84.2
- C-C: [CH2]N + O=[C]NCc1ccco1, 82.7
- C-N: NC[C]=O + [NH]Cc1ccco1, 98.7
- C-N: [NH]C(=O)CN + [CH2]c1ccco1, 81.3
- C-C: [CH2]NC(=O)CN + [c]1ccco1, 104.2
- N-H: [NH]CC(=O)NCc1ccco1 + hydrogen atom ([H]), 99.8
- C-H: N[CH]C(=O)NCc1ccco1 + hydrogen atom ([H]), 83.0
- N-H: NCC(=O)[N]Cc1ccco1 + hydrogen atom ([H]), 109.5
- C-H: NCC(=O)N[CH]c1ccco1 + hydrogen atom ([H]), 79.2
- C-H: NCC(=O)NCc1[c]cco1 + hydrogen atom ([H]), 120.6
- C-H: NCC(=O)NCc1c[c]co1 + hydrogen atom ([H]), 119.7
- C-H: NCC(=O)NCc1cc[c]o1 + hydrogen atom ([H]), 119.6

**NCC(N)C(=O)NCC(F)(F)F**

- C-N: amino radical ([NH2]) + [CH2]C(N)C(=O)NCC(F)(F)F, 89.3
- C-C: [CH2]N + N[CH]C(=O)NCC(F)(F)F, 73.9
- C-N: NC[CH]C(=O)NCC(F)(F)F + amino radical ([NH2]), 85.2
- C-C: N[CH]CN + O=[C]NCC(F)(F)F, 85.7
- C-N: NCC(N)[C]=O + [NH]CC(F)(F)F, 100.9
- C-N: [NH]C(=O)C(N)CN + [CH2]C(F)(F)F, 101.4
- C-C: [CH2]NC(=O)C(N)CN + F[C](F)F, 92.6
- C-F: NCC(N)C(=O)NC[C](F)F + fluorine atom ([F]), 128.1
- N-H: [NH]CC(N)C(=O)NCC(F)(F)F + hydrogen atom ([H]), 101.2
- C-H: N[CH]C(N)C(=O)NCC(F)(F)F + hydrogen atom ([H]), 93.0
- C-H: NC[C](N)C(=O)NCC(F)(F)F + hydrogen atom ([H]), 83.5
- N-H: [NH]C(CN)C(=O)NCC(F)(F)F + hydrogen atom ([H]), 101.9
- N-H: NCC(N)C(=O)[N]CC(F)(F)F + hydrogen atom ([H]), 112.0
- C-H: NCC(N)C(=O)N[CH]C(F)(F)F + hydrogen atom ([H]), 94.3

**NCC(N)C(=O)NCC=O**

- C-N: amino radical ([NH2]) + [CH2]C(N)C(=O)NCC=O, 88.9
- C-C: [CH2]N + N[CH]C(=O)NCC=O, 72.7
- C-N: NC[CH]C(=O)NCC=O + amino radical ([NH2]), 85.5
- C-C: N[CH]CN + O=[C]NCC=O, 84.0
- C-N: NCC(N)[C]=O + [NH]CC=O, 99.8
- C-N: [NH]C(=O)C(N)CN + [CH2]C=O, 92.8
- C-C: [CH2]NC(=O)C(N)CN + formyl radical ([CH]=O), 76.3
- N-H: [NH]CC(N)C(=O)NCC=O + hydrogen atom ([H]), 100.9
- C-H: N[CH]C(N)C(=O)NCC=O + hydrogen atom ([H]), 95.3
- C-H: NC[C](N)C(=O)NCC=O + hydrogen atom ([H]), 84.4
- N-H: [NH]C(CN)C(=O)NCC=O + hydrogen atom ([H]), 102.1
- N-H: NCC(N)C(=O)[N]CC=O + hydrogen atom ([H]), 113.3
- C-H: NCC(N)C(=O)N[CH]C=O + hydrogen atom ([H]), 79.5
- C-H: NCC(N)C(=O)NC[C]=O + hydrogen atom ([H]), 89.8